Deprotonation enthalpies, computed (gas phase, 298.15 K, machine-learned potential, ±0.5 kcal/mol)

**N#Cc1c[nH]c([N+](=O)[O-])n1**

ion formed: atom, deprotonation enthalpy (kcal/mol)
N#Cc1c[n-]c([N+](=O)[O-])n1: N, 311.6

**C#Cc1ccc2c(F)c[nH]c2c1**

C#Cc1ccc2c(F)c[n-]c2c1: N, 339.7
[C-]#Cc1ccc2c(F)c[nH]c2c1: C, 370.5